Computed positions (Å), relaxed molecules. Atoms in the order of the SMILES, hydrogens last

## CCC[C@@](O)(C#N)CF

Triple bond: C6#N7

atom	x (Å)	y (Å)	z (Å)
C1	-0.788	-2.107	-1.604
C2	0.169	-1.057	-1.062
C3	-0.471	-0.251	0.061
C4	0.447	0.818	0.642
O5	1.601	0.179	1.141
C6	0.818	1.795	-0.413
N7	1.091	2.559	-1.237
C8	-0.259	1.558	1.768
F9	0.639	2.428	2.361
H10	-1.684	-1.645	-2.019
H11	-1.100	-2.796	-0.819
H12	-0.318	-2.694	-2.393
H13	1.075	-1.531	-0.685
H14	0.473	-0.382	-1.864
H15	-0.745	-0.915	0.883
H16	-1.383	0.232	-0.297
H17	2.119	0.836	1.615
H18	-1.106	2.134	1.400
H19	-0.575	0.838	2.521

## CN(C)CC(=O)OC(=O)CP(C)C

Double bonds: C5=O6, C8=O9

atom	x (Å)	y (Å)	z (Å)
C1	-1.098	1.912	0.978
N2	0.165	1.622	0.318
C3	0.302	2.406	-0.898
C4	1.278	1.872	1.209
C5	1.366	0.849	2.319
O6	1.700	1.088	3.437
O7	0.936	-0.430	2.004
C8	1.283	-0.970	0.791
O9	2.240	-0.606	0.165
C10	0.361	-2.080	0.415
P11	-1.125	-1.446	-0.516
C12	-1.819	-3.090	-0.953
C13	-0.299	-1.047	-2.104
H14	-1.920	1.661	0.311
H15	-1.177	2.970	1.266
H16	-1.198	1.298	1.873
H17	1.229	2.139	-1.401
H18	-0.533	2.186	-1.562
H19	0.308	3.488	-0.700
H20	2.208	1.814	0.645
H21	1.228	2.852	1.700
H22	-0.007	-2.571	1.314
H23	0.906	-2.788	-0.207
H24	-2.213	-3.573	-0.060
H25	-2.645	-2.951	-1.648
H26	-1.075	-3.742	-1.415
H27	0.277	-1.892	-2.483
H28	-1.053	-0.771	-2.841
H29	0.370	-0.201	-1.958

## C/C=C/N=[N+]=[N-]

Double bonds: C2=C3, N4=N5, N5=N6

atom	x (Å)	y (Å)	z (Å)
C1	0.750	1.066	-1.376
C2	0.620	0.520	0.007
C3	-0.304	-0.374	0.354
N4	-0.378	-0.855	1.684
N5	-1.277	-1.673	1.901
N6	-2.060	-2.428	2.225
H7	0.628	2.150	-1.380
H8	0.002	0.639	-2.041
H9	1.735	0.853	-1.790
H10	1.309	0.866	0.768
H11	-1.025	-0.765	-0.355

## C[S@@](=O)[C@@H]1C[C@H]1c1ccc(N)cc1

Double bond: S2=O3
Aromatic bonds: C7:C8, C7:C13, C8:C9, C9:C10, C10:C12, C12:C13

atom	x (Å)	y (Å)	z (Å)
C1	-1.931	-3.907	1.135
S2	-1.011	-2.617	1.979
O3	0.305	-3.207	2.334
C4	-0.731	-1.604	0.534
C5	0.345	-2.016	-0.422
C6	0.564	-0.837	0.491
C7	0.591	0.557	-0.017
C8	1.382	1.511	0.619
C9	1.429	2.826	0.175
C10	0.676	3.228	-0.927
N11	0.763	4.535	-1.418
C12	-0.118	2.278	-1.572
C13	-0.157	0.966	-1.122
H14	-2.850	-3.485	0.729
H15	-2.162	-4.672	1.870
H16	-1.303	-4.313	0.344
H17	-1.622	-1.111	0.167
H18	0.183	-1.823	-1.472
H19	0.893	-2.914	-0.173
H20	1.231	-1.044	1.318
H21	1.974	1.222	1.477
H22	2.056	3.545	0.686
H23	1.033	5.215	-0.726
H24	-0.053	4.839	-1.923
H25	-0.703	2.568	-2.435
H26	-0.785	0.258	-1.649

## C=C[C@@H](N/C=C\F)C1CCC1

Double bonds: C1=C2, C5=C6

atom	x (Å)	y (Å)	z (Å)
C1	-0.146	-0.228	-2.730
C2	-0.576	0.412	-1.645
C3	-0.391	-0.060	-0.226
N4	0.225	-1.367	-0.088
C5	-0.522	-2.482	-0.433
C6	-0.027	-3.614	-0.925
F7	1.299	-3.703	-1.201
C8	0.414	0.955	0.565
C9	0.488	0.801	2.099
C10	0.402	2.341	2.208
C11	-0.180	2.366	0.777
H12	-0.294	0.189	-3.716
H13	0.352	-1.186	-2.666
H14	-1.085	1.365	-1.755
H15	-1.380	-0.129	0.245
H16	1.173	-1.404	-0.433
H17	-1.583	-2.432	-0.232
H18	-0.579	-4.516	-1.123
H19	1.418	1.029	0.138
H20	-0.416	0.322	2.476
H21	1.356	0.302	2.519
H22	-0.202	2.762	3.008
H23	1.393	2.790	2.237
H24	0.135	3.161	0.106
H25	-1.270	2.326	0.795

## CC(=O)NNC(=S)Nc1ccc(C#N)cc1

Double bonds: C2=O3, C6=S7
Triple bond: C13#N14
Aromatic bonds: C9:C10, C9:C16, C10:C11, C11:C12, C12:C15, C15:C16

atom	x (Å)	y (Å)	z (Å)
C1	1.071	3.614	-2.875
C2	0.798	2.363	-2.092
O3	0.374	1.327	-2.580
N4	1.085	2.435	-0.765
N5	0.711	1.338	-0.015
C6	0.515	1.476	1.305
S7	0.836	2.891	2.125
N8	0.035	0.379	1.965
C9	-0.315	-0.882	1.457
C10	-1.452	-1.506	1.978
C11	-1.820	-2.767	1.545
C12	-1.058	-3.419	0.573
C13	-1.443	-4.720	0.112
N14	-1.756	-5.772	-0.259
C15	0.081	-2.802	0.057
C16	0.462	-1.546	0.506
H17	1.718	3.365	-3.712
H18	0.128	3.980	-3.277
H19	1.536	4.389	-2.271
H20	1.169	3.284	-0.219
H21	0.266	0.632	-0.591
H22	-0.238	0.592	2.910
H23	-2.052	-0.991	2.716
H24	-2.700	-3.247	1.947
H25	0.680	-3.315	-0.682
H26	1.373	-1.100	0.137

## O=C[C@@H]1C[C@H]1/C=C/Oc1ccccc1

Double bonds: O1=C2, C6=C7
Aromatic bonds: C9:C10, C9:C14, C10:C11, C11:C12, C12:C13, C13:C14

atom	x (Å)	y (Å)	z (Å)
O1	-0.818	-1.039	5.065
C2	-0.166	-1.882	4.487
C3	0.824	-1.571	3.440
C4	1.478	-0.210	3.480
C5	0.433	-0.466	2.453
C6	0.807	-0.622	1.041
C7	-0.025	-0.341	0.041
O8	0.328	-0.589	-1.257
C9	-0.178	0.246	-2.220
C10	-0.226	-0.268	-3.513
C11	-0.694	0.528	-4.547
C12	-1.121	1.830	-4.298
C13	-1.066	2.332	-3.006
C14	-0.588	1.548	-1.957
H15	-0.306	-2.949	4.722
H16	1.387	-2.401	3.042
H17	1.207	0.407	4.322
H18	2.504	-0.156	3.150
H19	-0.539	-0.036	2.656
H20	1.799	-0.990	0.806
H21	-1.030	0.037	0.192
H22	0.105	-1.282	-3.683
H23	-0.730	0.128	-5.550
H24	-1.488	2.446	-5.106
H25	-1.385	3.345	-2.803
H26	-0.517	1.955	-0.959

## C[Si](C)(C)CC(=O)OC(=O)CBr

Double bonds: C6=O7, C9=O10

atom	x (Å)	y (Å)	z (Å)
C1	-1.589	-1.234	1.091
Si2	0.151	-1.375	0.445
C3	0.187	-1.484	-1.412
C4	1.021	-2.840	1.202
C5	1.137	0.155	1.007
C6	0.537	1.441	0.589
O7	-0.194	2.138	1.235
O8	0.955	1.762	-0.692
C9	0.464	2.840	-1.398
O10	1.187	3.375	-2.182
C11	-0.972	3.254	-1.214
Br12	-2.171	1.774	-1.575
H13	-2.073	-0.328	0.725
H14	-1.602	-1.203	2.181
H15	-2.187	-2.088	0.771
H16	-0.336	-2.381	-1.751
H17	-0.294	-0.621	-1.873
H18	1.211	-1.534	-1.782
H19	2.049	-2.918	0.844
H20	0.510	-3.768	0.940
H21	1.047	-2.770	2.289
H22	2.142	0.064	0.597
H23	1.179	0.142	2.096
H24	-1.169	3.569	-0.198
H25	-1.189	4.026	-1.940